**Electron affinities of radicals (computed, isolated molecules, 298.15 K, ±0.03 eV)**

| radical | anion | electron affinity (eV) |
| --- | --- | --- |
| O=C(O)C(=O)c1ccc2c(c1Cl)[N]C=C2 | O=C(O)C(=O)c1ccc2cc[n-]c2c1Cl | 3.405 |
| O=C([N]C1(F)CCNCCC1O)Nc1nnsn1 | O=C([N-]C1(F)CCNCCC1O)Nc1nnsn1 | 3.765 |
| O=C([N]c1nnsn1)NC1(F)CCNCCC1O | O=C([N-]c1nnsn1)NC1(F)CCNCCC1O | 3.906 |
| O=C([N]c1snnc1C(F)(F)F)c1nccc2nccnc12 | O=C([N-]c1snnc1C(F)(F)F)c1nccc2nccnc12 | 4.078 |
| O=C([N]c1nnsn1)Nc1nnon1 | O=C([N-]c1nnsn1)Nc1nnon1 | 4.204 |
| O=C([N]c1nnns1)Nc1nnsn1 | O=C([N-]c1nnns1)Nc1nnsn1 | 4.291 |
| O=C([N]c1nnsn1)Nc1nnns1 | O=C([N-]c1nnsn1)Nc1nnns1 | 4.408 |